**Computed conformers (gas phase, atoms numbered as in the SMILES, hydrogens last, from a machine-learned potential, ±0.1 kcal/mol)**

C#C[C@H]1[C@@H](OCC)CCNC[C@@]1(F)NO:

conformer	shape	energy above the lowest (kcal/mol)
1	C3-C4-O5-C6 -65°; C4-O5-C6-C7 -164°; C11-C12-N14-O15 179°; C12-N14-O15-H32 -114°	0.00
2	C3-C4-O5-C6 -162°; C4-O5-C6-C7 174°; C11-C12-N14-O15 -38°; C12-N14-O15-H32 -113°; hydrogen bond N14-H···O5 2.15 Å	1.13
3	C3-C4-O5-C6 -151°; C4-O5-C6-C7 84°; C11-C12-N14-O15 179°; C12-N14-O15-H32 -114°	1.29
4	C3-C4-O5-C6 -85°; C4-O5-C6-C7 -83°; C11-C12-N14-O15 177°; C12-N14-O15-H32 110°	1.85
5	C3-C4-O5-C6 -170°; C4-O5-C6-C7 61°; C11-C12-N14-O15 -38°; C12-N14-O15-H32 -113°; hydrogen bond N14-H···O5 2.15 Å	2.58

CC#CC[C@H](CO)CCO:

conformer	shape	energy above the lowest (kcal/mol)
1	C3-C4-C5-C6 -60°; C4-C5-C6-O7 -55°; C5-C6-O7-H19 167°; C4-C5-C8-C9 61°; C5-C8-C9-O10 75°; hydrogen bond O10-H···O7 1.84 Å	0.00
2	C3-C4-C5-C6 64°; C4-C5-C6-O7 162°; C5-C6-O7-H19 70°; C4-C5-C8-C9 -169°; C5-C8-C9-O10 -78°; hydrogen bond O7-H···O10 1.85 Å	0.01
3	C3-C4-C5-C6 -160°; C4-C5-C6-O7 62°; C5-C6-O7-H19 179°; C4-C5-C8-C9 -56°; C5-C8-C9-O10 -56°	0.29
4	C3-C4-C5-C6 -172°; C4-C5-C6-O7 -178°; C5-C6-O7-H19 79°; C4-C5-C8-C9 75°; C5-C8-C9-O10 79°; hydrogen bond O7-H···O10 2.00 Å	0.82
5	C3-C4-C5-C6 68°; C4-C5-C6-O7 61°; C5-C6-O7-H19 -174°; C4-C5-C8-C9 -56°; C5-C8-C9-O10 -61°	1.39